# Electron affinities of radicals, computed (isolated molecules, 298.15 K, machine-learned potential, ±0.4 kcal/mol)

| radical | anion | electron affinity (kcal/mol) |
| --- | --- | --- |
| CC([NH])CN(C)C | CC([NH-])CN(C)C | 20.6 |
| CC(N)CC[NH] | CC(N)CC[NH-] | 23.8 |
| CC([NH])CCN | CC([NH-])CCN | 27.1 |
| CC(N)[CH]C(N)=O | CC(N)[CH-]C(N)=O | 38.5 |
| CC(F)C[S] | CC(F)C[S-] | 53.6 |
| CC(Cl)C[S] | CC(Cl)C[S-] | 56.2 |
| CC(N)CC([NH])=O | CC(N)CC([NH-])=O | 68.2 |